# Bonds broken and formed, computed (gas phase, 298.15 K, bond dissociation enthalpies in kJ/mol, from a machine-learned potential, ±3 kJ/mol)

C=CC(OC(=O)CCCO)c1ccc(Cl)cc1 + water, O -> O=C(O)CCCO + C=CC(O)c1ccc(Cl)cc1
Broken: C-O in C=CC(OC(=O)CCCO)c1ccc(Cl)cc1 427.7, O-H in water, O 496.4
Formed: C-O in O=C(O)CCCO 460.0, O-H in C=CC(O)c1ccc(Cl)cc1 447.5
ΔH = 924.1 - 907.5 = 16.6 kJ/mol